Calculated reaction energies (isolated molecules, 298.15 K, ±0.6 kcal/mol)

{"reaction": "C=Cc1nc(C(C)C)cs1 + O → CC(C)c1csc(CCO)n1", "type": "addition of water to the C=C bond", "delta_h_kcal_per_mol": -9.4, "gibbs_energy_of_reaction_kcal_per_mol": 2.4}